## Computed bonds broken and formed (isolated molecules, 298.15 K, bond dissociation enthalpies in kJ/mol, ±2 kJ/mol)

CCCC(=O)C=Cc1ccccc1 + C (methane) → CC(C)CC(=O)C=Cc1ccccc1 + [H][H] (hydrogen); broken C-H in CCCC(=O)C=Cc1ccccc1 412, C-H in C (methane) 438; formed C-C in CC(C)CC(=O)C=Cc1ccccc1 369, H-H in [H][H] (hydrogen) 435; ΔH 850 - 804 = 46 kJ/mol

CN(C)C=CC(=O)CC#N + O (water) → CN(C)C=CO + N#CCC=O; broken C-C in CN(C)C=CC(=O)CC#N 450, O-H in O (water) 496; formed C-O in CN(C)C=CO 454, C-H in N#CCC=O 380; ΔH 946 - 834 = 112 kJ/mol

COC(=O)C=CC(=O)Cc1ccc(F)cc1 + ClCl (chlorine) → COC(=O)C=CC(=O)Cc1ccc(F)c(Cl)c1 + Cl (hydrogen chloride); broken C-H in COC(=O)C=CC(=O)Cc1ccc(F)cc1 482, Cl-Cl in ClCl (chlorine) 242; formed C-Cl in COC(=O)C=CC(=O)Cc1ccc(F)c(Cl)c1 404, H-Cl in Cl (hydrogen chloride) 431; ΔH 724 - 835 = -111 kJ/mol

COC(=O)C=CC(C)=O + Cl (hydrogen chloride) → COC(=O)Cl + C=CC(C)=O; broken C-C in COC(=O)C=CC(C)=O 434, Cl-H in Cl (hydrogen chloride) 431; formed C-Cl in COC(=O)Cl 360, C-H in C=CC(C)=O 463; ΔH 865 - 823 = 42 kJ/mol